**Calculated conformers of CNCc1cc(N)c(/C=N/O)c(C)c1N(C)[C@](C)(N)OC (gas phase, atoms numbered as in the SMILES, hydrogens last, machine-learned potential, ±0.004 eV)**

| conformer | shape | energy above the lowest (eV) |
| --- | --- | --- |
| 1 | C1-N2-C3-C4 -61°; N2-C3-C4-C5 96°; C5-C6-N7-H29 -168°; C6-C8-C9-N10 -1°; C9-N10-O11-H32 -179°; hydrogen bond N2-H···O20 2.06 Å; hydrogen bond N7-H···N10 1.95 Å | 0.000 |
| 2 | C1-N2-C3-C4 -81°; N2-C3-C4-C5 -13°; C5-C6-N7-H29 -18°; C6-C8-C9-N10 -1°; C9-N10-O11-H32 -178°; hydrogen bond N7-H···N10 1.96 Å | 0.024 |
| 3 | C1-N2-C3-C4 -179°; N2-C3-C4-C5 101°; C5-C6-N7-H29 167°; C6-C8-C9-N10 3°; C9-N10-O11-H32 178°; hydrogen bond N7-H···N10 1.95 Å | 0.056 |
| 4 | C1-N2-C3-C4 -178°; N2-C3-C4-C5 -71°; C5-C6-N7-H29 20°; C6-C8-C9-N10 -1°; C9-N10-O11-H32 178°; hydrogen bond N7-H···N10 1.96 Å | 0.062 |
| 5 | C1-N2-C3-C4 177°; N2-C3-C4-C5 -78°; C5-C6-N7-H29 -166°; C6-C8-C9-N10 -3°; C9-N10-O11-H32 -178°; hydrogen bond N7-H···N10 1.96 Å | 0.077 |